Geometry of OC[C@H]1CN[C@@H](SCC2CC2)NC1, C9H18N2OS, calculated (gas phase, Å, at the energy minimum)

31
OC[C@H]1CN[C@@H](SCC2CC2)NC1 C9H18N2OS
O 3.293 -0.299 -0.095
C 3.442 -1.208 0.982
C 2.127 -1.766 1.519
C 1.163 -0.684 2.017
N 0.516 0.078 0.945
C -0.078 -0.798 -0.033
S -0.730 0.132 -1.436
C -2.110 0.961 -0.602
C -2.868 1.782 -1.602
C -3.573 3.024 -1.135
C -2.334 3.133 -1.981
N 0.892 -1.748 -0.584
C 1.403 -2.619 0.482
H 2.635 -0.689 -0.690
H 3.958 -0.664 1.774
H 4.085 -2.046 0.687
H 2.386 -2.411 2.365
H 0.375 -1.157 2.609
H 1.679 0.022 2.668
H 1.217 0.639 0.474
H -0.908 -1.326 0.460
H -1.703 1.591 0.188
H -2.751 0.204 -0.148
H -3.353 1.218 -2.388
H -3.490 3.278 -0.089
H -4.521 3.267 -1.590
H -1.422 3.450 -1.497
H -2.445 3.455 -3.004
H 0.444 -2.300 -1.305
H 2.084 -3.347 0.040
H 0.588 -3.172 0.971

Rotational constants (GHz): 1.728, 0.307, 0.304